**Bond dissociation enthalpies, calculated (gas phase, 298.15 K, some bonds left out, ±0.03 eV)**

**O=C(Nc1ccccc1)c1ccnc2c1CCS2**

bond: radicals formed | bond dissociation enthalpy (eV)
C-N: O=[C]c1ccnc2c1CCS2 + [NH]c1ccccc1 | 3.658
C-N: [NH]C(=O)c1ccnc2c1CCS2 + phenyl radical, [c]1ccccc1 | 4.758
C-C: O=[C]Nc1ccccc1 + [c]1ccnc2c1CCS2 | 4.312
N-H: O=C([N]c1ccccc1)c1ccnc2c1CCS2 + hydrogen atom, [H] | 4.156
C-H: O=C(Nc1[c]cccc1)c1ccnc2c1CCS2 + hydrogen atom, [H] | 4.902
C-H: O=C(Nc1c[c]ccc1)c1ccnc2c1CCS2 + hydrogen atom, [H] | 4.887
C-H: O=C(Nc1cc[c]cc1)c1ccnc2c1CCS2 + hydrogen atom, [H] | 4.921
C-H: O=C(Nc1ccccc1)c1[c]cnc2c1CCS2 + hydrogen atom, [H] | 4.858
C-H: O=C(Nc1ccccc1)c1c[c]nc2c1CCS2 + hydrogen atom, [H] | 4.699
C-H: O=C(Nc1ccccc1)c1ccnc2c1[CH]CS2 + hydrogen atom, [H] | 3.629
C-H: O=C(Nc1ccccc1)c1ccnc2c1C[CH]S2 + hydrogen atom, [H] | 3.958

**O=C(Nc1ccccc1)c1ccncc1NO**

C-N: O=[C]c1ccncc1NO + [NH]c1ccccc1 | 3.657
C-N: [NH]C(=O)c1ccncc1NO + phenyl radical, [c]1ccccc1 | 4.742
C-C: O=[C]Nc1ccccc1 + ONc1[c]ccnc1 | 4.430
C-N: O=C(Nc1ccccc1)c1[c]cncc1 + [NH]O | 3.652
N-O: [NH]c1cnccc1C(=O)Nc1ccccc1 + hydroxyl radical, [OH] | 2.046
N-H: O=C([N]c1ccccc1)c1ccncc1NO + hydrogen atom, [H] | 4.125
C-H: O=C(Nc1[c]cccc1)c1ccncc1NO + hydrogen atom, [H] | 4.902
C-H: O=C(Nc1c[c]ccc1)c1ccncc1NO + hydrogen atom, [H] | 4.897
C-H: O=C(Nc1cc[c]cc1)c1ccncc1NO + hydrogen atom, [H] | 4.922
C-H: O=C(Nc1ccccc1)c1[c]cncc1NO + hydrogen atom, [H] | 4.785
C-H: O=C(Nc1ccccc1)c1c[c]ncc1NO + hydrogen atom, [H] | 4.699
C-H: O=C(Nc1ccccc1)c1ccn[c]c1NO + hydrogen atom, [H] | 4.671
N-H: O=C(Nc1ccccc1)c1ccncc1[N]O + hydrogen atom, [H] | 3.260
O-H: [O]Nc1cnccc1C(=O)Nc1ccccc1 + hydrogen atom, [H] | 3.152

**O=C(Nc1ccccc1)c1cncc(NO)c1**

C-N: O=[C]c1cncc(NO)c1 + [NH]c1ccccc1 | 3.626
C-N: [NH]C(=O)c1cncc(NO)c1 + phenyl radical, [c]1ccccc1 | 4.741
C-C: O=[C]Nc1ccccc1 + ONc1c[c]cnc1 | 4.368
C-N: O=C(Nc1ccccc1)c1c[c]cnc1 + [NH]O | 3.677
N-O: [NH]c1cncc(C(=O)Nc2ccccc2)c1 + hydroxyl radical, [OH] | 2.216
N-H: O=C([N]c1ccccc1)c1cncc(NO)c1 + hydrogen atom, [H] | 4.129
C-H: O=C(Nc1[c]cccc1)c1cncc(NO)c1 + hydrogen atom, [H] | 4.905
C-H: O=C(Nc1c[c]ccc1)c1cncc(NO)c1 + hydrogen atom, [H] | 4.882
C-H: O=C(Nc1cc[c]cc1)c1cncc(NO)c1 + hydrogen atom, [H] | 4.919
C-H: O=C(Nc1ccccc1)c1[c]ncc(NO)c1 + hydrogen atom, [H] | 4.542
C-H: O=C(Nc1ccccc1)c1cn[c]c(NO)c1 + hydrogen atom, [H] | 4.624
N-H: O=C(Nc1ccccc1)c1cncc([N]O)c1 + hydrogen atom, [H] | 3.249
O-H: [O]Nc1cncc(C(=O)Nc2ccccc2)c1 + hydrogen atom, [H] | 3.162
C-H: O=C(Nc1ccccc1)c1[c]c(NO)cnc1 + hydrogen atom, [H] | 4.857

**O=C(Nc1ccccc1)n1nnnc1C=CC(O)c1ccccc1**

C-N: O=[C]n1nnnc1C=CC(O)c1ccccc1 + [NH]c1ccccc1 | 4.007
C-N: O=[C]Nc1ccccc1 + OC(C=CC1=NN=N[N]1)c1ccccc1 | 3.876
C-C: O=C(Nc1ccccc1)n1[c]nnn1 + [CH]=CC(O)c1ccccc1 | 5.620
C-C: [CH]=Cc1nnnn1C(=O)Nc1ccccc1 + O[CH]c1ccccc1 | 3.855
C-O: O=C(Nc1ccccc1)n1nnnc1C=C[CH]c1ccccc1 + hydroxyl radical, [OH] | 3.088
C-C: O=C(Nc1ccccc1)n1nnnc1C=C[CH]O + phenyl radical, [c]1ccccc1 | 3.419
N-H: O=C([N]c1ccccc1)n1nnnc1C=CC(O)c1ccccc1 + hydrogen atom, [H] | 4.277
C-H: O=C(Nc1[c]cccc1)n1nnnc1C=CC(O)c1ccccc1 + hydrogen atom, [H] | 4.927
C-H: O=C(Nc1c[c]ccc1)n1nnnc1C=CC(O)c1ccccc1 + hydrogen atom, [H] | 4.899
C-H: O=C(Nc1cc[c]cc1)n1nnnc1C=CC(O)c1ccccc1 + hydrogen atom, [H] | 4.932
C-H: O=C(Nc1ccccc1)n1nnnc1[C]=CC(O)c1ccccc1 + hydrogen atom, [H] | 4.593
C-H: O=C(Nc1ccccc1)n1nnnc1C=[C]C(O)c1ccccc1 + hydrogen atom, [H] | 4.728
C-H: O=C(Nc1ccccc1)n1nnnc1C=C[C](O)c1ccccc1 + hydrogen atom, [H] | 2.815
O-H: [O]C(C=Cc1nnnn1C(=O)Nc1ccccc1)c1ccccc1 + hydrogen atom, [H] | 4.662
C-H: O=C(Nc1ccccc1)n1nnnc1C=CC(O)c1[c]cccc1 + hydrogen atom, [H] | 4.868
C-H: O=C(Nc1ccccc1)n1nnnc1C=CC(O)c1c[c]ccc1 + hydrogen atom, [H] | 4.876
C-H: O=C(Nc1ccccc1)n1nnnc1C=CC(O)c1cc[c]cc1 + hydrogen atom, [H] | 4.894

**O=C(Nc1ccccc1F)NC1CCOC2CCNCCC12**

C-N: O=[C]NC1CCOC2CCNCCC12 + [NH]c1ccccc1F | 3.462
C-N: [NH]C(=O)NC1CCOC2CCNCCC12 + Fc1[c]cccc1 | 4.560
C-F: O=C(Nc1[c]cccc1)NC1CCOC2CCNCCC12 + fluorine atom, [F] | 5.501
C-N: O=[C]Nc1ccccc1F + [NH]C1CCOC2CCNCCC12 | 4.088
C-N: [NH]C(=O)Nc1ccccc1F + [CH]1CCOC2CCNCCC12 | 3.969
N-H: O=C([N]c1ccccc1F)NC1CCOC2CCNCCC12 + hydrogen atom, [H] | 4.061
C-H: O=C(Nc1[c]cccc1F)NC1CCOC2CCNCCC12 + hydrogen atom, [H] | 4.937
C-H: O=C(Nc1c[c]ccc1F)NC1CCOC2CCNCCC12 + hydrogen atom, [H] | 4.866
C-H: O=C(Nc1cc[c]cc1F)NC1CCOC2CCNCCC12 + hydrogen atom, [H] | 4.899
C-H: O=C(Nc1ccc[c]c1F)NC1CCOC2CCNCCC12 + hydrogen atom, [H] | 4.991
N-H: O=C([N]C1CCOC2CCNCCC12)Nc1ccccc1F + hydrogen atom, [H] | 4.343
C-H: O=C(N[C]1CCOC2CCNCCC12)Nc1ccccc1F + hydrogen atom, [H] | 4.048
C-H: O=C(Nc1ccccc1F)NC1[CH]COC2CCNCCC12 + hydrogen atom, [H] | 4.333
C-H: O=C(Nc1ccccc1F)NC1C[CH]OC2CCNCCC12 + hydrogen atom, [H] | 4.132
C-H: O=C(Nc1ccccc1F)NC1CCO[C]2CCNCCC21 + hydrogen atom, [H] | 4.111
C-H: O=C(Nc1ccccc1F)NC1CCOC2[CH]CNCCC12 + hydrogen atom, [H] | 4.154
C-H: O=C(Nc1ccccc1F)NC1CCOC2C[CH]NCCC12 + hydrogen atom, [H] | 3.916
N-H: O=C(Nc1ccccc1F)NC1CCOC2CC[N]CCC12 + hydrogen atom, [H] | 4.054
C-H: O=C(Nc1ccccc1F)NC1CCOC2CCN[CH]CC12 + hydrogen atom, [H] | 3.873
C-H: O=C(Nc1ccccc1F)NC1CCOC2CCNC[CH]C12 + hydrogen atom, [H] | 4.150
C-H: O=C(Nc1ccccc1F)NC1CCOC2CCNCC[C]12 + hydrogen atom, [H] | 4.127

**O=C(Nc1ccccn1)C1CCC2CCCC2C1**

C-N: O=[C]C1CCC2CCCC2C1 + [NH]c1ccccn1 | 3.810
C-N: [NH]C(=O)C1CCC2CCCC2C1 + [c]1ccccn1 | 4.823
C-C: O=[C]Nc1ccccn1 + [CH]1CCC2CCCC2C1 | 3.793
N-H: O=C([N]c1ccccn1)C1CCC2CCCC2C1 + hydrogen atom, [H] | 4.532
C-H: O=C(Nc1[c]cccn1)C1CCC2CCCC2C1 + hydrogen atom, [H] | 4.971
C-H: O=C(Nc1c[c]ccn1)C1CCC2CCCC2C1 + hydrogen atom, [H] | 4.892
C-H: O=C(Nc1cc[c]cn1)C1CCC2CCCC2C1 + hydrogen atom, [H] | 4.963
C-H: O=C(Nc1ccc[c]n1)C1CCC2CCCC2C1 + hydrogen atom, [H] | 4.681
C-H: O=C(Nc1ccccn1)[C]1CCC2CCCC2C1 + hydrogen atom, [H] | 3.984
C-H: O=C(Nc1ccccn1)C1[CH]CC2CCCC2C1 + hydrogen atom, [H] | 4.316
C-H: O=C(Nc1ccccn1)C1C[CH]C2CCCC2C1 + hydrogen atom, [H] | 4.275
C-H: O=C(Nc1ccccn1)C1CC[C]2CCCC2C1 + hydrogen atom, [H] | 4.146
C-H: O=C(Nc1ccccn1)C1CCC2[CH]CCC2C1 + hydrogen atom, [H] | 4.204
C-H: O=C(Nc1ccccn1)C1CCC2C[CH]CC2C1 + hydrogen atom, [H] | 4.190
C-H: O=C(Nc1ccccn1)C1CCC2CC[CH]C2C1 + hydrogen atom, [H] | 4.276
C-H: O=C(Nc1ccccn1)C1CCC2CCC[C]2C1 + hydrogen atom, [H] | 4.104
C-H: O=C(Nc1ccccn1)C1[CH]C2CCCC2CC1 + hydrogen atom, [H] | 4.295

**O=C(Nc1ccccn1)Nc1c[nH]nn1**

C-N: O=[C]Nc1c[nH]nn1 + [NH]c1ccccn1 | 3.917
C-N: [NH]C(=O)Nc1c[nH]nn1 + [c]1ccccn1 | 4.732
C-N: O=[C]Nc1ccccn1 + [NH]c1c[nH]nn1 | 3.773
C-N: [NH]C(=O)Nc1ccccn1 + [c]1c[nH]nn1 | 5.107
N-H: O=C([N]c1ccccn1)Nc1c[nH]nn1 + hydrogen atom, [H] | 4.489
C-H: O=C(Nc1[c]cccn1)Nc1c[nH]nn1 + hydrogen atom, [H] | 4.932
C-H: O=C(Nc1c[c]ccn1)Nc1c[nH]nn1 + hydrogen atom, [H] | 4.880
C-H: O=C(Nc1cc[c]cn1)Nc1c[nH]nn1 + hydrogen atom, [H] | 4.993
C-H: O=C(Nc1ccc[c]n1)Nc1c[nH]nn1 + hydrogen atom, [H] | 4.734
N-H: O=C([N]c1c[nH]nn1)Nc1ccccn1 + hydrogen atom, [H] | 4.155
C-H: O=C(Nc1[c][nH]nn1)Nc1ccccn1 + hydrogen atom, [H] | 5.338
N-H: O=C(NC1=C[N]N=N1)Nc1ccccn1 + hydrogen atom, [H] | 4.193

**O=C(Nc1ccccn1)Nc1ncsn1**

C-N: O=[C]Nc1ncsn1 + [NH]c1ccccn1 | 3.975
C-N: [NH]C(=O)Nc1ncsn1 + [c]1ccccn1 | 4.915
C-N: O=[C]Nc1ccccn1 + [NH]c1ncsn1 | 3.928
C-N: [NH]C(=O)Nc1ccccn1 + [c]1ncsn1 | 4.955
N-H: O=C([N]c1ccccn1)Nc1ncsn1 + hydrogen atom, [H] | 4.685
C-H: O=C(Nc1[c]cccn1)Nc1ncsn1 + hydrogen atom, [H] | 4.950
C-H: O=C(Nc1c[c]ccn1)Nc1ncsn1 + hydrogen atom, [H] | 4.867
C-H: O=C(Nc1cc[c]cn1)Nc1ncsn1 + hydrogen atom, [H] | 4.956
C-H: O=C(Nc1ccc[c]n1)Nc1ncsn1 + hydrogen atom, [H] | 4.673
N-H: O=C([N]c1ncsn1)Nc1ccccn1 + hydrogen atom, [H] | 4.660
C-H: O=C(Nc1ccccn1)Nc1n[c]sn1 + hydrogen atom, [H] | 4.918